Bond dissociation enthalpy by substituent (computed, isolated molecules, 298.15 K, ±0.5 kcal/mol)

substituent: molecule | product | bond dissociation enthalpy (kcal/mol)
- hydroxymethyl: CC#CCC(=O)N(C)CCO | CC#CC[C]=O + C[N]CCO | 91.3
- cyclobutyl: CC#CCC(=O)N(C)CC1CCC1 | CC#CC[C]=O + C[N]CC1CCC1 | 91.6
- chloromethyl: CC#CCC(=O)N(C)CCCl | CC#CC[C]=O + C[N]CCCl | 91.8
- hydroxy: CC#CCC(=O)N(C)CO | CC#CC[C]=O + C[N]CO | 93.0
- phenoxy: CC#CCC(=O)N(C)COc1ccccc1 | CC#CC[C]=O + C[N]COc1ccccc1 | 94.7